Enthalpies of homolysis, calculated (isolated molecules, 298.15 K, from a machine-learned potential, ±0.5 kcal/mol)

**CC#CC1CNC1=O**

bond: radicals formed, enthalpy of homolysis (kcal/mol)
C-C: [CH3] + [C]#CC1CNC1=O, 126.2
C-C: [C]#CC + O=C1[CH]CN1, 123.9
N-H: CC#CC1C[N]C1=O + [H], 108.4
C-H: CC#CC1[CH]NC1=O + [H], 98.7
C-H: [CH2]C#CC1CNC1=O + [H], 90.9
C-H: CC#C[C]1CNC1=O + [H], 87.9

**CC#CC=CCC=O**

C-C: [C]#CC + [CH]=CCC=O, 138.7
C-C: [CH3] + [C]#CC=CCC=O, 122.9
C-H: CC#CC=[C]CC=O + [H], 110.8
C-H: CC#C[C]=CCC=O + [H], 102.0
C-C: [CH]=CC#CC + [CH2]C=O, 96.3
C-H: CC#CC=CC[C]=O + [H], 89.1
C-H: [CH2]C#CC=CCC=O + [H], 87.6
C-H: CC#CC=C[CH]C=O + [H], 77.1
C-C: [CH2]C=CC#CC + [CH]=O, 64.7

**NCc1cccc(S)c1**

C-H: NCc1[c]ccc(S)c1 + [H], 113.2
C-H: NCc1[c]c(S)ccc1 + [H], 113.1
C-H: NCc1cc[c]c(S)c1 + [H], 113.0
C-H: NCc1c[c]cc(S)c1 + [H], 112.3
N-H: [NH]Cc1cccc(S)c1 + [H], 100.6
C-C: [CH2]N + Sc1c[c]ccc1, 95.1
C-S: NCc1c[c]ccc1 + [SH], 87.6
C-H: N[CH]c1cccc(S)c1 + [H], 80.1
S-H: NCc1cccc([S])c1 + [H], 80.0
C-N: [NH2] + [CH2]c1cccc(S)c1, 73.2

**CP(CBr)C1CNC1**

C-H: [CH2]P(CBr)C1CNC1 + [H], 98.5
C-H: CP(CBr)[C]1CNC1 + [H], 95.5
C-H: CP([CH]Br)C1CNC1 + [H], 95.3
N-H: CP(CBr)C1C[N]C1 + [H], 93.6
C-H: CP(CBr)C1[CH]NC1 + [H], 92.9
C-P: [CH3] + BrC[P]C1CNC1, 74.9
C-P: C[P]CBr + [CH]1CNC1, 74.7
C-P: C[P]C1CNC1 + [CH2]Br, 73.4
C-Br: [CH2]P(C)C1CNC1 + [Br], 66.1

**N=Cc1ccncc1**

C-H: N=Cc1[c]cncc1 + [H], 114.7
C-H: N=Cc1c[c]ncc1 + [H], 107.8
C-C: [CH]=N + [c]1ccncc1, 103.3
C-H: N=[C]c1ccncc1 + [H], 97.5
N-H: [N]=Cc1ccncc1 + [H], 91.9

**Nc1coc([N+](=O)[O-])n1**

C-H: Nc1[c]oc([N+](=O)[O-])n1 + [H], 122.9
C-N: [NH2] + O=[N+]([O-])c1n[c]co1, 112.1
N-H: [NH]c1coc([N+](=O)[O-])n1 + [H], 90.7
C-N: Nc1co[c]n1 + O=[N+][O-], 69.3